## Reaction enthalpies from bond strengths (calculated, isolated molecules, 298.15 K, bond dissociation enthalpies in kJ/mol, ±2 kJ/mol)

COCOCc1ccc(C)cc1 + N (ammonia) → Cc1ccc(N)cc1 + COCOC
Broken: C-C in COCOCc1ccc(C)cc1 419, N-H in N (ammonia) 449
Formed: C-N in Cc1ccc(N)cc1 434, C-H in COCOC 406
ΔH = 868 - 840 = 28 kJ/mol

COCOCc1ccc(F)cc1 + CCl (chloromethane) → C (methane) + COCOC(Cl)c1ccc(F)cc1
Broken: H-C in COCOCc1ccc(F)cc1 362, C-Cl in CCl (chloromethane) 350
Formed: H-C in C (methane) 438, C-Cl in COCOC(Cl)c1ccc(F)cc1 311
ΔH = 712 - 749 = -37 kJ/mol